Reaction enthalpies from bond strengths, calculated (gas phase, 298.15 K, bond dissociation enthalpies in kJ/mol, ±2 kJ/mol)

CC(=O)C(C)(C)CO + hydrogen chloride (Cl) → CC(C)(Cl)CO + acetaldehyde (CC=O); broken C-C in CC(=O)C(C)(C)CO 343.8, Cl-H in hydrogen chloride (Cl) 431.1; formed C-Cl in CC(C)(Cl)CO 363.9, C-H in acetaldehyde (CC=O) 372.9; ΔH 774.9 - 736.8 = 38.1 kJ/mol

CC(=O)CC(C)(C)Br + methane (C) → 2-butanone (CCC(C)=O) + CC(C)Br; broken C-C in CC(=O)CC(C)(C)Br 340.8, C-H in methane (C) 438.0; formed C-C in 2-butanone (CCC(C)=O) 353.8, C-H in CC(C)Br 406.8; ΔH 778.8 - 760.6 = 18.2 kJ/mol

CC(=O)CC(C)(C)CN + bromine (BrBr) → CC(=O)Br + CC(C)(CN)CBr; broken C-C in CC(=O)CC(C)(C)CN 353.2, Br-Br in bromine (BrBr) 192.5; formed C-Br in CC(=O)Br 290.0, C-Br in CC(C)(CN)CBr 303.7; ΔH 545.7 - 593.7 = -48.0 kJ/mol